## Calculated conformers (gas phase, atoms numbered as in the SMILES, hydrogens last, ±0.004 eV)

### O=C(Cc1ccccc1)/N=C\CCO

conformer: shape, relative energy (eV)
1: O1-C2-C3-C4 103°; C2-C3-C4-C5 -80°; O1-C2-N10-C11 -72°; N10-C11-C12-C13 100°; C11-C12-C13-O14 -78°; hydrogen bond O14-H···O1 1.95 Å, 0.000
2: O1-C2-C3-C4 104°; C2-C3-C4-C5 -74°; O1-C2-N10-C11 -71°; N10-C11-C12-C13 -144°; C11-C12-C13-O14 56°, 0.008
3: O1-C2-C3-C4 123°; C2-C3-C4-C5 -90°; O1-C2-N10-C11 -65°; N10-C11-C12-C13 -131°; C11-C12-C13-O14 76°, 0.088
4: O1-C2-C3-C4 109°; C2-C3-C4-C5 -78°; O1-C2-N10-C11 -79°; N10-C11-C12-C13 147°; C11-C12-C13-O14 62°, 0.100

### O=C(Cc1ccccc1)/N=C/CF

1: O1-C2-C3-C4 -107°; C2-C3-C4-C5 -108°; O1-C2-N10-C11 76°; N10-C11-C12-F13 -146°, 0.000
2: O1-C2-C3-C4 -111°; C2-C3-C4-C5 -104°; O1-C2-N10-C11 79°; N10-C11-C12-F13 150°, 0.004
3: O1-C2-C3-C4 114°; C2-C3-C4-C5 102°; O1-C2-N10-C11 -68°; N10-C11-C12-F13 174°, 0.012
4: O1-C2-C3-C4 -115°; C2-C3-C4-C5 -102°; O1-C2-N10-C11 71°; N10-C11-C12-F13 0°, 0.038
5: O1-C2-C3-C4 -13°; C2-C3-C4-C5 72°; O1-C2-N10-C11 53°; N10-C11-C12-F13 -141°, 0.051

### O=C(Cc1ccccc1)/N=C\CF

1: O1-C2-C3-C4 -108°; C2-C3-C4-C5 -99°; O1-C2-N10-C11 80°; N10-C11-C12-F13 -157°, 0.000
2: O1-C2-C3-C4 -105°; C2-C3-C4-C5 -94°; O1-C2-N10-C11 71°; N10-C11-C12-F13 169°, 0.001
3: O1-C2-C3-C4 -145°; C2-C3-C4-C5 -85°; O1-C2-N10-C11 96°; N10-C11-C12-F13 -8°, 0.060
4: O1-C2-C3-C4 -159°; C2-C3-C4-C5 -86°; O1-C2-N10-C11 92°; N10-C11-C12-F13 0°, 0.066

### O=C(Cc1ccccc1)/N=C\F

1: O1-C2-C3-C4 -121°; C2-C3-C4-C5 -100°; O1-C2-N10-C11 83°, 0.000
2: O1-C2-C3-C4 -4°; C2-C3-C4-C5 83°; O1-C2-N10-C11 90°, 0.056